Calculated geometry and vibrations of CS(=O)(=O)[C@H]1CCC=C[C@H]1CCl, C8H13ClO2S (gas phase, Å, at the energy minimum)

25
C8H13ClO2S
H -0.87 -1.30 -1.51
H -2.69 -1.81 0.08
H -2.13 -1.70 2.41
C -1.02 -0.59 -0.70
H 1.24 0.88 1.52
H 3.10 0.94 0.21
H -0.66 0.17 3.11
C -1.51 -1.17 1.69
C -1.77 0.60 -1.30
H -0.37 1.41 1.05
H 3.61 1.02 -1.49
O 1.23 -0.01 -2.60
C -1.81 -1.25 0.40
C 0.36 -0.22 -0.14
C 0.26 0.53 1.19
C -0.34 -0.41 2.24
O 1.00 2.08 -1.26
H 0.91 -1.15 0.00
H 0.42 -1.11 2.59
S 1.33 0.68 -1.34
H -1.98 1.37 -0.55
C 3.00 0.49 -0.77
H -1.23 1.04 -2.13
H 3.26 -0.57 -0.76
Cl -3.35 0.08 -1.95

Harmonic vibrations (cm^-1): 53, 78, 103, 123, 164, 175, 196, 233, 249, 265, 307, 328, 399, 451, 493, 506, 524, 594, 696, 720, 769, 770, 810, 820, 896, 916, 965, 971, 989, 995, 1004, 1035, 1076, 1095, 1128, 1175, 1180, 1201, 1222, 1262, 1286, 1308, 1319, 1352, 1355, 1366, 1375, 1380, 1389, 1427, 1462, 1463, 1482, 1486, 1503, 1702, 3019, 3038, 3061, 3065, 3067, 3073, 3104, 3112, 3166, 3169, 3176, 3179, 3195
Zero-point energy: 5.580 eV
Entropy at 298.15 K (vibrations below 60 cm^-1 counted as 60): 462.2 J/(mol K)
Rotational constants (GHz): 0.943, 0.583, 0.412